Conformers (computed, isolated molecules, atoms numbered as in the SMILES, hydrogens last, from a machine-learned potential, ±0.004 eV)

C=C[C@H](C[C@@H](C=C)c1ccc(OC)cc1)B(O)O

| conformer | shape | energy above the lowest (eV) |
| --- | --- | --- |
| 1 | C1-C2-C3-C4 -136°; C2-C3-C4-C5 63°; C3-C4-C5-C6 64°; C4-C5-C6-C7 -114°; C4-C5-C8-C9 118° | 0.000 |
| 2 | C1-C2-C3-C4 -141°; C2-C3-C4-C5 79°; C3-C4-C5-C6 178°; C4-C5-C6-C7 -113°; C4-C5-C8-C9 116° | 0.060 |
| 3 | C1-C2-C3-C4 -123°; C2-C3-C4-C5 166°; C3-C4-C5-C6 64°; C4-C5-C6-C7 -115°; C4-C5-C8-C9 -26° | 0.104 |
| 4 | C1-C2-C3-C4 -123°; C2-C3-C4-C5 158°; C3-C4-C5-C6 -74°; C4-C5-C6-C7 -124°; C4-C5-C8-C9 63° | 0.126 |
| 5 | C1-C2-C3-C4 -105°; C2-C3-C4-C5 -54°; C3-C4-C5-C6 178°; C4-C5-C6-C7 -114°; C4-C5-C8-C9 -57° | 0.211 |

C=C[C@@H](C[C@@H](C=C)B(O)O)c1ccc(OC)cc1

| conformer | shape | energy above the lowest (eV) |
| --- | --- | --- |
| 1 | C1-C2-C3-C4 -4°; C2-C3-C4-C5 -175°; C3-C4-C5-C6 63°; C4-C5-C6-C7 -136°; C4-C5-B8-O9 -155° | 0.000 |
| 2 | C1-C2-C3-C4 117°; C2-C3-C4-C5 -62°; C3-C4-C5-C6 177°; C4-C5-C6-C7 -125°; C4-C5-B8-O9 155° | 0.112 |
| 3 | C1-C2-C3-C4 117°; C2-C3-C4-C5 -62°; C3-C4-C5-C6 174°; C4-C5-C6-C7 11°; C4-C5-B8-O9 155° | 0.148 |
| 4 | C1-C2-C3-C4 115°; C2-C3-C4-C5 -177°; C3-C4-C5-C6 63°; C4-C5-C6-C7 -127°; C4-C5-B8-O9 131° | 0.220 |

NS(=O)(=O)/C=C/c1nnon1

| conformer | shape | energy above the lowest (eV) |
| --- | --- | --- |
| 1 | H12-N1-S2-O3 -8°; N1-S2-C5-C6 -119°; C5-C6-C7-N8 0° | 0.000 |
| 2 | H12-N1-S2-O3 -46°; N1-S2-C5-C6 -116°; C5-C6-C7-N8 -1° | 0.031 |
| 3 | H12-N1-S2-O3 125°; N1-S2-C5-C6 -119°; C5-C6-C7-N8 -180° | 0.051 |

NS(=O)(=O)/C=C\c1nnon1

| conformer | shape | energy above the lowest (eV) |
| --- | --- | --- |
| 1 | H12-N1-S2-O3 175°; N1-S2-C5-C6 -75°; C5-C6-C7-N8 30°; hydrogen bond N1-H···N8 2.25 Å | 0.000 |
| 2 | H12-N1-S2-O3 42°; N1-S2-C5-C6 -69°; C5-C6-C7-N8 -157°; hydrogen bond N1-H···N11 2.22 Å | 0.018 |
| 3 | H12-N1-S2-O3 -18°; N1-S2-C5-C6 -72°; C5-C6-C7-N8 -158° | 0.038 |
| 4 | H12-N1-S2-O3 -130°; N1-S2-C5-C6 -180°; C5-C6-C7-N8 0° | 0.141 |

COc1cc2c(cc1C(C)C)NCCC2

| conformer | shape | energy above the lowest (eV) |
| --- | --- | --- |
| 1 | C1-O2-C3-C4 1°; C7-C8-C9-C10 -23° | 0.000 |
| 2 | C1-O2-C3-C4 0°; C7-C8-C9-C10 64° | 0.029 |
| 3 | C1-O2-C3-C4 1°; C7-C8-C9-C10 -118° | 0.030 |

NN1CCC(C(F)(F)F)CC1

| conformer | shape | energy above the lowest (eV) |
| --- | --- | --- |
| 1 | H12-N1-N2-C3 82°; C4-C5-C6-F7 61°; N1 on N2 equatorial; C6 on C5 equatorial | 0.000 |
| 2 | H12-N1-N2-C3 163°; C4-C5-C6-F7 -176°; N1 on N2 equatorial; C6 on C5 axial | 0.095 |
| 3 | H12-N1-N2-C3 174°; C4-C5-C6-F7 -62°; N1 on N2 equatorial; C6 on C5 equatorial | 0.096 |
| 4 | H12-N1-N2-C3 67°; C4-C5-C6-F7 -176°; N1 on N2 equatorial; C6 on C5 axial | 0.203 |
| 5 | H12-N1-N2-C3 80°; C4-C5-C6-F7 -58° | 0.268 |